Calculated positions (Å) and forces (eV/Å, ±0.009), distorted molecules. Atoms in the order of the SMILES, hydrogens last

**CSC1=C[C@H](OC(C)=O)C1**

Energy above the relaxed shape: 3.389 eV

20
positions, forces
C -1.914 2.359 2.251 5.202 -4.793 1.550
S -2.679 0.912 1.638 -3.608 0.923 0.689
C -1.463 0.102 0.970 5.901 -1.268 -2.408
C -0.067 0.226 0.716 -1.442 6.757 4.640
C 0.071 -1.007 0.155 4.966 -3.664 -0.938
O 0.608 -0.955 -1.161 -1.668 -1.489 -1.595
C 1.885 -0.798 -1.284 1.544 3.205 -0.444
C 2.393 -0.521 -2.654 -2.332 -5.555 -2.885
O 2.614 -0.508 -0.371 0.638 -0.891 1.418
C -1.329 -1.207 0.197 -5.683 -3.185 1.503
H -1.103 1.920 3.044 -1.667 1.463 -1.781
H -2.488 2.985 2.720 -3.983 2.774 2.991
H -1.433 2.977 1.588 1.472 0.778 -2.206
H 0.708 0.982 1.105 -1.327 -1.238 -0.863
H 0.722 -1.709 0.741 -0.661 0.274 -0.501
H 1.827 -1.512 -3.405 1.958 2.164 2.083
H 1.860 0.161 -3.266 0.029 1.560 0.201
H 3.462 -0.656 -2.739 -0.094 0.509 -0.074
H -1.887 -1.230 -0.721 0.092 0.130 -0.686
H -1.694 -2.164 0.756 0.663 1.543 -0.696

**O=C(O)[C@H](NF)C1CC1**

Energy above the relaxed shape: 0.815 eV

17
positions, forces
O -1.757 0.287 1.117 -0.778 -0.278 -0.361
C -1.235 -0.583 0.472 2.842 0.246 0.669
O -1.724 -1.466 -0.346 -7.096 1.056 -0.179
C 0.260 -0.846 0.455 0.522 0.483 0.482
N 0.841 -0.655 1.773 0.204 0.018 0.052
F 0.166 -1.596 2.616 -0.032 -0.002 -0.007
C 0.990 0.093 -0.478 0.052 -0.009 0.030
C 0.318 0.704 -1.673 0.010 0.000 0.013
C 0.680 1.567 -0.497 -0.004 0.007 0.010
H -2.843 -1.170 -0.269 4.263 -1.567 -0.685
H 0.435 -1.878 0.158 0.021 0.033 0.037
H 0.468 0.223 2.135 -0.008 -0.008 -0.012
H 2.030 -0.175 -0.595 -0.008 0.015 -0.015
H -0.727 0.490 -1.834 -0.006 0.007 -0.005
H 0.903 0.793 -2.574 0.008 0.003 -0.018
H -0.132 1.918 0.122 0.013 -0.005 -0.010
H 1.513 2.244 -0.598 -0.003 0.002 0.000